Conformers (calculated, gas phase, atoms numbered as in the SMILES, hydrogens last, machine-learned potential, ±0.1 kcal/mol):

C#CCC(=O)CCC(=O)[C@H]1CO1:

conformer: shape, energy above the lowest (kcal/mol)
1: C2-C3-C4-O5 -142°; C3-C4-C6-C7 166°; C4-C6-C7-C8 -64°; C6-C7-C8-O9 -26°; C7-C8-C10-C11 -55°, 0.00
2: C2-C3-C4-O5 -142°; C3-C4-C6-C7 164°; C4-C6-C7-C8 -64°; C6-C7-C8-O9 -22°; C7-C8-C10-C11 -56°, 0.02
3: C2-C3-C4-O5 165°; C3-C4-C6-C7 -177°; C4-C6-C7-C8 -69°; C6-C7-C8-O9 -29°; C7-C8-C10-C11 -56°, 0.58
4: C2-C3-C4-O5 136°; C3-C4-C6-C7 -147°; C4-C6-C7-C8 66°; C6-C7-C8-O9 -4°; C7-C8-C10-C11 -55°, 1.28

N#CCc1ccc(Cc2ccccc2)s1:

1: C2-C3-C4-C5 118°; C6-C7-C8-C9 -2°; C7-C8-C9-C10 -85°, 0.00
2: C2-C3-C4-C5 -115°; C6-C7-C8-C9 -2°; C7-C8-C9-C10 94°, 0.02
3: C2-C3-C4-C5 -117°; C6-C7-C8-C9 -124°; C7-C8-C9-C10 -110°, 0.07
4: C2-C3-C4-C5 -107°; C6-C7-C8-C9 122°; C7-C8-C9-C10 -57°, 0.15
5: C2-C3-C4-C5 3°; C6-C7-C8-C9 -71°; C7-C8-C9-C10 102°, 0.33

CC(=O)[C@H]1CC[C@H]1[C@@H](CC(F)(F)F)[C@@H]1CCCO[C@H]2CCCC[C@@H]12:

1: C1-C2-C4-C5 27°; C6-C7-C8-C9 -68°; C7-C8-C9-C10 -73°; C8-C9-C10-F11 -171°; C7-C8-C14-C15 -77°; O18 on C19 axial; C14 on C24 equatorial, 0.00
2: C1-C2-C4-C5 147°; C6-C7-C8-C9 -140°; C7-C8-C9-C10 -72°; C8-C9-C10-F11 66°; C7-C8-C14-C15 -73°; O18 on C19 axial; C14 on C24 equatorial, 2.88
3: C1-C2-C4-C5 146°; C6-C7-C8-C9 69°; C7-C8-C9-C10 -103°; C8-C9-C10-F11 -54°; C7-C8-C14-C15 -71°; O18 on C19 axial; C14 on C24 equatorial, 2.92
4: C1-C2-C4-C5 24°; C6-C7-C8-C9 -84°; C7-C8-C9-C10 42°; C8-C9-C10-F11 179°; C7-C8-C14-C15 -75°; O18 on C19 axial; C14 on C24 equatorial, 3.66
5: C1-C2-C4-C5 103°; C6-C7-C8-C9 -172°; C7-C8-C9-C10 -84°; C8-C9-C10-F11 -177°; C7-C8-C14-C15 -68°, 4.83